**Computed bonds broken and formed (isolated molecules, 298.15 K, bond dissociation enthalpies in kcal/mol, from a machine-learned potential, ±0.5 kcal/mol)**

C=CC=CC(C)(C)C + bromine (BrBr) → C=CC=CBr + CC(C)(C)Br: ΔH -7.4 kcal/mol
  broken: C-C in C=CC=CC(C)(C)C 98.9, Br-Br in bromine (BrBr) 46.0
  formed: C-Br in C=CC=CBr 81.2, C-Br in CC(C)(C)Br 71.1